## Heats of reaction (calculated, gas phase, 298.15 K, from a machine-learned potential, ±0.8 kcal/mol)

| reaction | type | reaction enthalpy (kcal/mol) | Gibbs energy of reaction (kcal/mol) |
| --- | --- | --- | --- |
| FCC(F)CCC(F)(F)F + chlorine (ClCl) → FC(Cl)C(F)CCC(F)(F)F + hydrogen chloride (Cl) | chlorination of a saturated carbon | -29.5 | -28.3 |
| FCC(F)CCC(F)(F)F + chlorine (ClCl) → FCC(F)CC(Cl)C(F)(F)F + hydrogen chloride (Cl) | chlorination of a saturated carbon | -23.7 | -22.6 |
| FCC(F)CCC(F)(F)F + methane (C) → CC(F)CF + CCC(F)(F)F | exchange of groups with methane | 1.3 | -0.9 |
| FCC(F)CCC(F)(F)F + methane (C) → CC(F)CCC(F)(F)F + fluoromethane (CF) | exchange of groups with methane | 2.8 | 1.4 |
| FCCC(CF)Cc1ccccc1 + chlorine (ClCl) → FCCC(CF)Cc1ccc(Cl)cc1 + hydrogen chloride (Cl) | chlorination of the aromatic ring | -29.4 | -28.7 |
| FCCC(CF)Cc1ccccc1 + nitric acid (O[N+](=O)[O-]) → O=[N+]([O-])c1cccc(CC(CF)CCF)c1 + water (O) | nitration of the aromatic ring with nitric acid | -29.9 | -27.9 |
| FCCC(CF)Cc1ccccc1 + nitric acid (O[N+](=O)[O-]) → O=[N+]([O-])c1ccccc1CC(CF)CCF + water (O) | nitration of the aromatic ring with nitric acid | -27.8 | -26.0 |
| FCCC(CF)Cc1ccccc1 + chlorine (ClCl) → FCCC(CF)C(Cl)c1ccccc1 + hydrogen chloride (Cl) | chlorination of a saturated carbon | -29.1 | -28.2 |
| FCCC(CF)Cc1ccccc1 + chlorine (ClCl) → FCCC(CF)Cc1ccccc1Cl + hydrogen chloride (Cl) | chlorination of the aromatic ring | -29.0 | -27.8 |
| FCCC(CF)Cc1ccccc1 + methane (C) → CC(CF)Cc1ccccc1 + CCF | exchange of groups with methane | 2.0 | -0.3 |
| FCCC(CF)Cc1ccccc1 + chlorine (ClCl) → FCCC(Cc1ccccc1)C(F)Cl + hydrogen chloride (Cl) | chlorination of a saturated carbon | -30.8 | -29.9 |
| FCCC(CF)Cc1ccccc1 + methane (C) → ethylbenzene (CCc1ccccc1) + FCCCCF | exchange of groups with methane | 4.3 | 1.2 |
| N#CC(CCN)CCCl + methane (C) → CCCCl + N#CCCCN | exchange of groups with methane | 2.8 | 0.6 |
| N#CC(CCN)CCCl → C=CC(C#N)CCN + hydrogen chloride (Cl) | loss of hydrogen chloride | 14.6 | 4.1 |
| N#CC(CCN)CCCl + chlorine (ClCl) → N#CC(CCN)C(Cl)CCl + hydrogen chloride (Cl) | chlorination of a saturated carbon | -28.3 | -26.8 |
| N#CC(CCN)CCCl + water (O) → N#CC(CCN)CCO + hydrogen chloride (Cl) | exchange of chlorine for hydroxyl | 5.2 | 7.3 |
| N#CC(CCN)CCCl + water (O) → NCCC(CCCl)C(N)=O | addition of water to the C≡N bond | -17.5 | -5.4 |
| N#CC(CCN)CCCl + chlorine (ClCl) → N#CC(CCCl)CC(N)Cl + hydrogen chloride (Cl) | chlorination of a saturated carbon | -36.0 | -34.8 |
| N#CC(CCN)CCCl + methane (C) → hydrogen cyanide (C#N) + CC(CCN)CCCl | exchange of groups with methane | 10.6 | 10.8 |
| N#CC(CCN)CCc1ccccc1 + methane (C) → CCCc1ccccc1 + N#CCCCN | exchange of groups with methane | 4.2 | 0.9 |
| N#CC(CCN)CCc1ccccc1 + chlorine (ClCl) → N#CC(CCN)CCc1ccccc1Cl + hydrogen chloride (Cl) | chlorination of the aromatic ring | -30.1 | -29.4 |
| N#CC(CCN)CCc1ccccc1 + chlorine (ClCl) → N#CC(CCN)C(Cl)Cc1ccccc1 + hydrogen chloride (Cl) | chlorination of a saturated carbon | -29.5 | -28.5 |
| N#CC(CCN)CCc1ccccc1 + water (O) → NCCC(CCc1ccccc1)C(N)=O | addition of water to the C≡N bond | -18.8 | -6.8 |
| N#CC(CCN)CCc1ccccc1 + methane (C) → CCC(C#N)CCc1ccccc1 + methylamine (CN) | exchange of groups with methane | 4.1 | 2.0 |
| N#CC(CCN)CCc1ccccc1 + nitric acid (O[N+](=O)[O-]) → N#CC(CCN)CCc1ccccc1[N+](=O)[O-] + water (O) | nitration of the aromatic ring with nitric acid | -28.3 | -26.7 |
| N#CC(CCN)CCc1ccccc1 + chlorine (ClCl) → N#CC(CCN)CCc1ccc(Cl)cc1 + hydrogen chloride (Cl) | chlorination of the aromatic ring | -29.5 | -29.2 |
| N#CC(CCN)CCc1ccccc1 + chlorine (ClCl) → N#CC(Cl)(CCN)CCc1ccccc1 + hydrogen chloride (Cl) | chlorination of a saturated carbon | -24.8 | -23.5 |
| N#CCC(CCN)C(F)(F)F + chlorine (ClCl) → N#CCC(Cl)(CCN)C(F)(F)F + hydrogen chloride (Cl) | chlorination of a saturated carbon | -25.1 | -23.7 |
| N#CCC(CCN)C(F)(F)F + chlorine (ClCl) → N#CC(Cl)C(CCN)C(F)(F)F + hydrogen chloride (Cl) | chlorination of a saturated carbon | -20.3 | -19.8 |
| N#CCC(CCN)C(F)(F)F + methane (C) → CCC#N + NCCCC(F)(F)F | exchange of groups with methane | 1.9 | -0.9 |
| N#CCC(CCN)C(F)(F)F + methane (C) → hydrogen cyanide (C#N) + CCC(CCN)C(F)(F)F | exchange of groups with methane | 9.8 | 9.3 |
| N#CCC(CCN)C(F)(F)F + water (O) → NCCC(CC(N)=O)C(F)(F)F | addition of water to the C≡N bond | -18.0 | -5.7 |
| N#CCCC(CBr)Cc1ccccc1 → C=C(CCC#N)Cc1ccccc1 + hydrogen bromide (Br) | loss of hydrogen bromide | 17.1 | 5.9 |
| N#CCCC(CBr)Cc1ccccc1 + nitric acid (O[N+](=O)[O-]) → N#CCCC(CBr)Cc1ccc([N+](=O)[O-])cc1 + water (O) | nitration of the aromatic ring with nitric acid | -29.0 | -27.5 |
| N#CCCC(CBr)Cc1ccccc1 + hydrogen chloride (Cl) → N#CCCC(CCl)Cc1ccccc1 + hydrogen bromide (Br) | exchange of bromine for chlorine | 2.4 | 2.2 |
| N#CCCC(CBr)Cc1ccccc1 + methane (C) → acetonitrile (CC#N) + CCC(CBr)Cc1ccccc1 | exchange of groups with methane | 3.3 | 1.4 |
| N#CCCC(CBr)Cc1ccccc1 + nitric acid (O[N+](=O)[O-]) → N#CCCC(CBr)Cc1ccccc1[N+](=O)[O-] + water (O) | nitration of the aromatic ring with nitric acid | -27.1 | -25.2 |
| N#CCCC(CBr)Cc1ccccc1 + chlorine (ClCl) → N#CC(Cl)CC(CBr)Cc1ccccc1 + hydrogen chloride (Cl) | chlorination of a saturated carbon | -22.9 | -22.3 |
| N#CCCC(CBr)Cc1ccccc1 + chlorine (ClCl) → N#CCCC(CBr)Cc1cccc(Cl)c1 + hydrogen chloride (Cl) | chlorination of the aromatic ring | -28.6 | -28.0 |
| N#CCCC(CBr)Cc1ccccc1 + water (O) → NC(=O)CCC(CBr)Cc1ccccc1 | addition of water to the C≡N bond | -17.2 | -5.9 |